**Calculated geometry and vibrations of C=C[C@H](C[C@H](C=C)C(=O)O)c1ccc(Cl)cc1, C14H15ClO2 (gas phase, Å, at the energy minimum)**

Vibrational wavenumbers, cm⁻¹: 23, 28, 32, 40, 65, 80, 98, 122, 152, 181, 215, 225, 281, 297, 326, 350, 388, 397, 414, 437, 484, 515, 540, 597, 628, 637, 648, 696, 707, 739, 770, 807, 840, 846, 868, 930, 938, 946, 960, 974, 980, 988, 1015, 1023, 1034, 1057, 1089, 1116, 1121, 1128, 1153, 1174, 1199, 1222, 1232, 1270, 1286, 1303, 1317, 1322, 1324, 1342, 1366, 1380, 1403, 1440, 1461, 1469, 1495, 1530, 1620, 1644, 1689, 1695, 1814, 3039, 3055, 3076, 3092, 3137, 3143, 3147, 3170, 3178, 3179, 3210, 3211, 3237, 3237, 3766
Zero-point energy: 161.3 kcal/mol
Entropy at 298.15 K (vibrations below 60 cm^-1 counted as 60): 560.8 J/(mol K)
Rotational constants (GHz): 0.560, 0.237, 0.206

32
C14H15ClO2
H 0.694 1.340 -0.826
H 3.345 0.363 0.404
H -0.013 -2.332 -1.108
H 3.485 -0.921 -1.665
C 2.630 -0.296 -1.457
H -1.600 -0.506 2.541
O 2.904 2.971 0.833
H -0.171 1.463 1.510
C -0.812 -1.607 -1.182
H -3.665 0.972 -1.472
C -0.018 -0.634 1.004
C -0.736 -1.092 2.244
C -0.372 -2.146 2.970
H -1.559 -2.401 -3.041
H 0.787 -1.342 0.798
H 0.483 -2.749 2.692
H 1.287 0.679 2.095
C 1.380 1.277 0.020
H 1.237 4.441 0.380
C -0.955 -0.644 -0.185
C -2.697 -0.719 -2.362
C -1.993 0.282 -0.303
H 1.845 -0.257 -2.201
C 1.841 2.675 0.355
C -2.864 0.252 -1.384
H -0.917 -2.435 3.857
Cl -3.778 -0.764 -3.714
C 2.547 0.405 -0.328
C 0.608 0.746 1.243
H -2.129 1.045 0.453
C -1.675 -1.653 -2.272
O 0.879 3.588 0.101